Computed conformers (isolated molecules, atoms numbered as in the SMILES, hydrogens last, from a machine-learned potential, ±0.4 kJ/mol):

CC#C/C=N\OC(=O)Cc1ccc(Cl)cc1:

conformer	shape	ΔE (kJ/mol)
1	C4-N5-O6-C7 164°; N5-O6-C7-O8 -4°; O6-C7-C9-C10 28°; C7-C9-C10-C11 -100°	0.0
2	C4-N5-O6-C7 -163°; N5-O6-C7-O8 5°; O6-C7-C9-C10 -34°; C7-C9-C10-C11 96°	0.3
3	C4-N5-O6-C7 174°; N5-O6-C7-O8 177°; O6-C7-C9-C10 -77°; C7-C9-C10-C11 -59°	4.1
4	C4-N5-O6-C7 177°; N5-O6-C7-O8 179°; O6-C7-C9-C10 -79°; C7-C9-C10-C11 -62°	4.1

CC#CCC(=O)O/N=C/C(=O)O:

conformer	shape	ΔE (kJ/mol)
1	C3-C4-C5-O6 0°; C4-C5-O7-N8 180°; C5-O7-N8-C9 179°; N8-C9-C10-O11 -180°; C9-C10-O12-H19 0°; hydrogen bond O12-H···N8 2.08 Å	0.0
2	C3-C4-C5-O6 -1°; C4-C5-O7-N8 -180°; C5-O7-N8-C9 180°; N8-C9-C10-O11 180°; C9-C10-O12-H19 0°; hydrogen bond O12-H···N8 2.08 Å	0.1
3	C3-C4-C5-O6 -122°; C4-C5-O7-N8 -179°; C5-O7-N8-C9 180°; N8-C9-C10-O11 180°; C9-C10-O12-H19 0°; hydrogen bond O12-H···N8 2.08 Å	0.3
4	C3-C4-C5-O6 134°; C4-C5-O7-N8 -178°; C5-O7-N8-C9 -179°; N8-C9-C10-O11 -180°; C9-C10-O12-H19 0°; hydrogen bond O12-H···N8 2.08 Å	0.6

19
CC#CCC(=O)O/N=C/C(=O)O conformer 1, 0.0 kJ/mol
C -2.5664 -3.3214 -2.4355
C -1.6274 -2.6888 -1.5157
C -0.8592 -2.1513 -0.7600
C 0.0672 -1.4970 0.1512
C 0.0428 0.0099 0.0310
O -0.6131 0.6846 -0.6900
O 0.9596 0.5040 0.9508
N 1.0233 1.8913 0.9261
C 1.8528 2.3304 1.7847
C 2.0155 3.8146 1.8553
O 2.7754 4.3214 2.6314
O 1.2646 4.5191 1.0054
H -3.2401 -2.5780 -2.8565
H -2.0376 -3.8058 -3.2537
H -3.1632 -4.0719 -1.9214
H -0.1561 -1.7483 1.1893
H 1.0929 -1.8245 -0.0265
H 2.4366 1.7098 2.4533
H 0.7325 3.9019 0.4807

19
CC#CCC(=O)O/N=C/C(=O)O conformer 2, 0.1 kJ/mol
C 0.7557 -4.7941 -0.1262
C 0.7639 -3.3735 -0.4584
C 0.7613 -2.1987 -0.7218
C 0.7616 -0.7780 -1.0363
C -0.0139 0.0453 -0.0331
O -0.6056 -0.3216 0.9265
O 0.0835 1.3712 -0.4364
N -0.5903 2.2274 0.4252
C -0.4903 3.4371 0.0449
C -1.1735 4.4602 0.8943
O -1.1341 5.6261 0.6187
O -1.8182 3.9856 1.9627
H 1.1951 -5.3804 -0.9305
H -0.2627 -5.1417 0.0341
H 1.3261 -4.9777 0.7820
H 0.3289 -0.5914 -2.0205
H 1.7779 -0.3824 -1.0710
H 0.0475 3.7646 -0.8363
H -1.7130 3.0221 1.9823

19
CC#CCC(=O)O/N=C/C(=O)O conformer 3, 0.3 kJ/mol
C 3.4035 1.4718 1.3764
C 2.6434 1.0065 0.2211
C 2.0144 0.6265 -0.7335
C 1.2519 0.1467 -1.8828
C 0.1108 -0.7599 -1.4801
O -0.0608 -1.8836 -1.8281
O -0.7372 -0.0588 -0.6463
N -1.8077 -0.8333 -0.2152
C -2.5683 -0.1681 0.5578
C -3.7637 -0.8869 1.0957
O -4.5377 -0.3452 1.8333
O -3.9014 -2.1542 0.6986
H 3.4850 2.5568 1.3702
H 4.4075 1.0529 1.3703
H 2.9144 1.1716 2.3008
H 0.8324 0.9912 -2.4324
H 1.8810 -0.4239 -2.5611
H -2.4048 0.8633 0.8445
H -3.1627 -2.3734 0.1109

19
CC#CCC(=O)O/N=C/C(=O)O conformer 4, 0.6 kJ/mol
C -1.6614 2.8243 -2.1639
C -0.9991 2.4683 -0.9131
C -0.4554 2.1721 0.1204
C 0.2149 1.8188 1.3680
C 0.9862 0.5193 1.3036
O 2.0889 0.3366 1.7101
O 0.1909 -0.4523 0.7324
N 0.8266 -1.6880 0.6864
C 0.0860 -2.5593 0.1290
C 0.6494 -3.9395 0.0176
O 0.0285 -4.8263 -0.4969
O 1.8731 -4.1062 0.5253
H -2.6423 2.3576 -2.2253
H -1.7911 3.9022 -2.2353
H -1.0717 2.4949 -3.0169
H 0.9262 2.5852 1.6655
H -0.5189 1.7160 2.1705
H -0.9055 -2.3660 -0.2613
H 2.1748 -3.2578 0.8839

CC#CCC(=O)O/N=C/C(C)C:

conformer	shape	ΔE (kJ/mol)
1	C3-C4-C5-O6 -112°; C4-C5-O7-N8 6°; C5-O7-N8-C9 -171°; N8-C9-C10-C11 2°	0.0
2	C3-C4-C5-O6 0°; C4-C5-O7-N8 0°; C5-O7-N8-C9 -180°; N8-C9-C10-C11 119°	0.1
3	C3-C4-C5-O6 -109°; C4-C5-O7-N8 6°; C5-O7-N8-C9 -172°; N8-C9-C10-C11 -119°	0.5
4	C3-C4-C5-O6 -1°; C4-C5-O7-N8 180°; C5-O7-N8-C9 -179°; N8-C9-C10-C11 118°	0.7
5	C3-C4-C5-O6 136°; C4-C5-O7-N8 -177°; C5-O7-N8-C9 -177°; N8-C9-C10-C11 -118°	1.0

CC#CCC(=O)O/N=C\C(C)C:

conformer	shape	ΔE (kJ/mol)
1	C3-C4-C5-O6 -147°; C4-C5-O7-N8 179°; C5-O7-N8-C9 175°; N8-C9-C10-C11 -78°	0.0
2	C3-C4-C5-O6 0°; C4-C5-O7-N8 0°; C5-O7-N8-C9 180°; N8-C9-C10-C11 -120°	1.1
3	C3-C4-C5-O6 -155°; C4-C5-O7-N8 174°; C5-O7-N8-C9 167°; N8-C9-C10-C11 -156°	1.3
4	C3-C4-C5-O6 -108°; C4-C5-O7-N8 7°; C5-O7-N8-C9 -175°; N8-C9-C10-C11 -124°	2.3

CC#CCC(=O)O/N=C/C(F)(F)F:

conformer	shape	ΔE (kJ/mol)
1	C3-C4-C5-O6 110°; C4-C5-O7-N8 -7°; C5-O7-N8-C9 175°; N8-C9-C10-F11 1°	0.0
2	C3-C4-C5-O6 0°; C4-C5-O7-N8 0°; C5-O7-N8-C9 180°; N8-C9-C10-F11 1°	0.1
3	C3-C4-C5-O6 0°; C4-C5-O7-N8 180°; C5-O7-N8-C9 180°; N8-C9-C10-F11 -121°	0.7
4	C3-C4-C5-O6 131°; C4-C5-O7-N8 -178°; C5-O7-N8-C9 -177°; N8-C9-C10-F11 122°	0.9
5	C3-C4-C5-O6 -130°; C4-C5-O7-N8 177°; C5-O7-N8-C9 177°; N8-C9-C10-F11 -122°	0.9

19
CC#CCC(=O)O/N=C/C(F)(F)F conformer 1, 0.0 kJ/mol
C -0.3367 -1.9236 2.6831
C -0.2694 -0.5806 2.1166
C -0.2051 0.5278 1.6485
C -0.1681 1.8674 1.0665
C -1.2366 2.0321 0.0076
O -2.2061 2.7161 0.1080
O -1.0977 1.3126 -1.1645
N 0.1213 0.6437 -1.2651
C 0.1289 -0.0711 -2.3126
C 1.3667 -0.8619 -2.6181
F 2.3149 -0.7146 -1.7086
F 1.8609 -0.4915 -3.8037
F 1.0642 -2.1612 -2.7029
H -0.5517 -2.6549 1.9065
H 0.6095 -2.1905 3.1492
H -1.1191 -1.9852 3.4365
H -0.3849 2.6220 1.8184
H 0.8133 2.0601 0.6365
H -0.7041 -0.1467 -3.0020

19
CC#CCC(=O)O/N=C/C(F)(F)F conformer 2, 0.1 kJ/mol
C 4.2005 -1.6563 1.5311
C 2.8869 -1.1942 1.0958
C 1.8120 -0.7974 0.7255
C 0.5117 -0.3193 0.2776
C 0.6420 0.8767 -0.6397
O 1.6469 1.4058 -0.9883
O -0.5424 1.4139 -1.1283
N -1.6852 0.7547 -0.6835
C -2.7154 1.3086 -1.1747
C -4.0606 0.7466 -0.8178
F -3.9886 -0.2850 0.0072
F -4.8084 1.6928 -0.2427
F -4.6968 0.3545 -1.9254
H 4.3502 -2.7009 1.2659
H 4.9829 -1.0679 1.0560
H 4.3067 -1.5583 2.6095
H -0.1209 -0.0401 1.1203
H -0.0380 -1.0991 -0.2498
H -2.6835 2.1650 -1.8386

19
CC#CCC(=O)O/N=C/C(F)(F)F conformer 3, 0.7 kJ/mol
C 1.1276 4.5876 -1.5174
C 1.1570 3.1636 -1.2024
C 1.1738 1.9887 -0.9392
C 1.1998 0.5686 -0.6245
C -0.0798 0.0818 0.0203
O -1.0538 0.7014 0.2869
O 0.0863 -1.2752 0.2568
N -1.0369 -1.8473 0.8589
C -0.8227 -3.0843 1.0399
C -1.9041 -3.9051 1.6808
F -1.4373 -4.4676 2.8011
F -2.2620 -4.8981 0.8592
F -2.9813 -3.2054 1.9833
H 0.1654 5.0165 -1.2453
H 1.9047 5.1186 -0.9714
H 1.2854 4.7496 -2.5816
H 1.3650 -0.0306 -1.5213
H 2.0207 0.3321 0.0543
H 0.0924 -3.5949 0.7617

19
CC#CCC(=O)O/N=C/C(F)(F)F conformer 4, 0.9 kJ/mol
C 2.3491 -2.7819 1.3956
C 1.4579 -2.3804 0.3118
C 0.7220 -2.0505 -0.5833
C -0.1575 -1.6541 -1.6792
C -0.3559 -0.1576 -1.7928
O -0.2570 0.4880 -2.7856
O -0.7111 0.3410 -0.5583
N -0.9611 1.7164 -0.5967
C -1.2246 2.1154 0.5780
C -1.5391 3.5694 0.7790
F -2.7520 3.6942 1.3296
F -0.6607 4.1072 1.6323
F -1.5155 4.2692 -0.3396
H 1.8047 -3.3413 2.1539
H 3.1526 -3.4109 1.0180
H 2.7945 -1.9093 1.8690
H 0.2351 -1.9857 -2.6372
H -1.1439 -2.1034 -1.5469
H -1.2376 1.4742 1.4525

CC#CCC(=O)O/N=C\C(F)(F)F:

conformer	shape	ΔE (kJ/mol)
1	C3-C4-C5-O6 0°; C4-C5-O7-N8 179°; C5-O7-N8-C9 179°; N8-C9-C10-F11 180°	0.0
2	C3-C4-C5-O6 143°; C4-C5-O7-N8 -178°; C5-O7-N8-C9 -176°; N8-C9-C10-F11 -62°	0.2
3	C3-C4-C5-O6 -127°; C4-C5-O7-N8 180°; C5-O7-N8-C9 179°; N8-C9-C10-F11 -180°	0.3
4	C3-C4-C5-O6 110°; C4-C5-O7-N8 -7°; C5-O7-N8-C9 176°; N8-C9-C10-F11 61°	4.2

19
CC#CCC(=O)O/N=C\C(F)(F)F conformer 1, 0.0 kJ/mol
C 4.6689 -0.5856 0.9775
C 3.3245 -0.3281 0.4727
C 2.2123 -0.1166 0.0625
C 0.8706 0.1376 -0.4392
C -0.2109 -0.2137 0.5578
O -0.0956 -0.6510 1.6531
O -1.4217 0.0752 -0.0559
N -2.5116 -0.2214 0.7608
C -3.6021 0.0667 0.1719
C -3.7504 0.6536 -1.2131
F -5.0497 0.8078 -1.4812
F -3.1720 1.8482 -1.3143
F -3.2351 -0.1370 -2.1514
H 4.8411 -0.0404 1.9032
H 5.4172 -0.2727 0.2520
H 4.8073 -1.6464 1.1753
H 0.6748 -0.4341 -1.3478
H 0.7412 1.1870 -0.7089
H -4.5088 -0.1292 0.7249

19
CC#CCC(=O)O/N=C\C(F)(F)F conformer 2, 0.2 kJ/mol
C 2.7606 1.7589 -0.0503
C 2.2110 0.4079 -0.0843
C 1.7402 -0.7007 -0.1068
C 1.1439 -2.0318 -0.1324
C -0.2842 -2.0654 -0.6337
O -0.7655 -2.9142 -1.3125
O -0.9601 -0.9705 -0.1414
N -2.3021 -0.9579 -0.5249
C -2.8655 0.1051 -0.1104
C -2.2160 1.2214 0.6770
F -1.7565 0.8028 1.8528
F -1.2109 1.7860 0.0136
F -3.1290 2.1691 0.9125
H 3.3477 1.9607 -0.9437
H 3.4025 1.8909 0.8183
H 1.9571 2.4914 0.0045
H 1.1314 -2.4542 0.8752
H 1.7083 -2.7134 -0.7642
H -3.9130 0.2140 -0.3494

19
CC#CCC(=O)O/N=C\C(F)(F)F conformer 3, 0.3 kJ/mol
C -1.2879 -2.9194 1.3072
C -1.1437 -1.4761 1.4653
C -1.0206 -0.2839 1.5870
C -0.8444 1.1586 1.7283
C 0.4694 1.6493 1.1606
O 1.2799 2.3110 1.7240
O 0.5670 1.2270 -0.1489
N 1.7535 1.6458 -0.7513
C 1.8155 1.2226 -1.9495
C 0.7830 0.3795 -2.6637
F 1.2103 0.1369 -3.9064
F -0.3921 0.9964 -2.7543
F 0.5929 -0.7928 -2.0656
H -0.5769 -3.2932 0.5729
H -1.1064 -3.4307 2.2504
H -2.2909 -3.1709 0.9685
H -1.6459 1.6857 1.2069
H -0.8640 1.4593 2.7728
H 2.7012 1.4949 -2.5042

19
CC#CCC(=O)O/N=C\C(F)(F)F conformer 4, 4.2 kJ/mol
C -2.5570 1.2487 2.1024
C -1.3013 1.4750 1.3942
C -0.2619 1.6616 0.8141
C 0.9739 1.8951 0.0699
C 0.9181 1.2556 -1.3010
O 0.8433 1.8449 -2.3325
O 0.9302 -0.1254 -1.3680
N 1.1597 -0.7387 -0.1386
C 1.0744 -2.0042 -0.2333
C 0.7478 -2.7925 -1.4815
F 1.6466 -2.6045 -2.4414
F 0.7449 -4.0942 -1.1753
F -0.4523 -2.4873 -1.9632
H -3.3685 1.7996 1.6314
H -2.4781 1.5752 3.1373
H -2.8148 0.1914 2.0972
H 1.8250 1.5051 0.6247
H 1.1190 2.9576 -0.1099
H 1.2511 -2.5629 0.6736